# Isomers (calculated, isolated molecules, 298.15 K)

## C13H13BN2O3 (±3 kJ/mol)

isomer	enthalpy above the lowest of these (kJ/mol)
Nc1cc(B(O)O)ccc1NC(=O)c1ccccc1	0.0
C=C(B(O)O)c1cccc(Oc2cnnc(C)c2)c1	250.9

## C3H4F3N (±0.7 kJ/mol)

isomer	enthalpy above the lowest of these (kJ/mol)
FC(F)[C@@H]1N[C@@H]1F	0.0
FC(F)[C@@H]1N[C@H]1F	0.5

## C6H12FN (±0.8 kJ/mol)

isomer	enthalpy above the lowest of these (kJ/mol)
CN(C)/C=C/CCF	0.0
CN(C)/C=C\CCF	18.6

## C9H11NO4 (±3 kJ/mol)

isomer	enthalpy above the lowest of these (kJ/mol)
O=C(O)[C@@H](O)[C@H](O)Cc1ccncc1	0.0
COc1ccc(N(OC)C(=O)O)cc1	208.3
CO[C@@H](NOc1ccccc1)C(=O)O	211.7
CO[C@@H](O)Cc1ccc([N+](=O)[O-])cc1	314.8
COc1ccc(CCO[N+](=O)[O-])cc1	449.1

## C13H21BrN6O (±1.3 kJ/mol)

isomer	enthalpy above the lowest of these (kJ/mol)
C#C[C@@]12CNCNC[C@@]1(NC(=O)[C@@H]1CCN1)NCN[C@@H]2Br	0.0
C#C[C@@]12CNCNC[C@@]1(NC(=O)[C@@H]1CCN1)NCN[C@H]2Br	3.8
C#C[C@@]12CNCNC[C@@]1(NC(=O)[C@H]1CCN1)NCN[C@@H]2Br	4.7
C#C[C@@]12CNCNC[C@]1(NC(=O)[C@@H]1CCN1)NCN[C@H]2Br	20.6

## C9H19N3O3 (±1 kJ/mol)

isomer	enthalpy above the lowest of these (kJ/mol)
CCO[C@@H]1[C@@H](N)CCC[C@@]1(NC)[N+](=O)[O-]	0.0
CCO[C@@H]1[C@H](N)CCC[C@@]1(NC)[N+](=O)[O-]	9.8
CCO[C@@H]1[C@H](N)CCC[C@]1(NC)[N+](=O)[O-]	14.8
CCO[C@@H]1[C@@H](N)CCC[C@]1(NC)[N+](=O)[O-]	19.2

## C8H9ClO (±1.9 kJ/mol)

isomer	enthalpy above the lowest of these (kJ/mol)
C#C[C@@H]1C[C@@H](Cl)CCC1=O	0.0
C#C[C@@H]1CCC(=O)[C@@H](Cl)C1	4.1
C=C/C=C(\CCl)C(=O)C=C	14.1

## C9H14O2 (±0.9 kJ/mol)

isomer	enthalpy above the lowest of these (kJ/mol)
COC[C@@H]1C=CCC[C@H]1C=O	0.0
COC[C@@H]1C=CCC[C@@H]1C=O	0.4